Relaxed molecules, calculated positions (Å). Atoms in the order of the SMILES, hydrogens last

20
C7H7NO5
O -2.155 1.375 0.429
C -1.051 1.730 0.122
O -0.739 3.008 -0.084
C 0.072 0.730 -0.122
C 1.438 1.232 0.305
O 1.889 2.339 0.100
N 2.072 0.213 0.961
C 1.286 -0.925 1.134
O 1.656 -1.941 1.653
C -0.095 -0.619 0.568
C -0.565 -1.744 -0.319
C -1.577 -1.532 -1.344
O -0.185 -1.654 -1.691
H 0.226 3.093 -0.202
H 0.134 0.581 -1.205
H 3.018 0.283 1.303
H -0.783 -0.532 1.411
H -0.449 -2.730 0.114
H -2.000 -0.544 -1.471
H -2.192 -2.363 -1.661

Bonds of each atom but hydrogen, with their lengths:
O1: C2 1.200
C2: O1 1.200, O3 1.332, C4 1.523
O3: C2 1.332, H14 0.976
C4: C2 1.523, C5 1.517, C10 1.524, H15 1.095
C5: C4 1.517, O6 1.213, N7 1.368
O6: C5 1.213
N7: C5 1.368, C8 1.394, H16 1.008
C8: N7 1.394, O9 1.199, C10 1.524
O9: C8 1.199
C10: C4 1.524, C8 1.524, C11 1.508, H17 1.092
C11: C10 1.508, C12 1.456, O13 1.426, H18 1.083
C12: C11 1.456, O13 1.440, H19 1.082, H20 1.081
O13: C11 1.426, C12 1.440

Double bonds: O1=C2, C5=O6, C8=O9

SMILES: O=C(O)[C@H]1C(=O)NC(=O)[C@@H]1[C@H]1CO1

25
C8H12O4S
C -2.758 -0.656 -1.849
C -1.320 -0.241 -1.765
O -0.430 -0.838 -2.332
C -1.023 0.986 -0.928
C 0.445 1.061 -0.558
C 0.811 2.338 0.170
O 0.322 3.420 0.053
O 1.844 2.092 1.017
C 2.237 0.719 0.943
C 1.062 -0.032 0.315
S -0.065 -0.616 1.626
C 0.965 -1.990 2.155
O -1.238 -1.244 0.966
H -3.037 -1.066 -0.878
H -2.887 -1.409 -2.621
H -3.396 0.205 -2.045
H -1.275 1.870 -1.520
H -1.673 1.001 -0.056
H 1.022 1.062 -1.488
H 3.128 0.633 0.321
H 2.482 0.403 1.956
H 1.355 -0.904 -0.269
H 1.089 -2.658 1.305
H 0.417 -2.491 2.948
H 1.923 -1.641 2.533

Bonds of each atom but hydrogen, with their lengths:
C1: C2 1.499, H14 1.090, H15 1.086, H16 1.089
C2: C1 1.499, O3 1.212, C4 1.515
O3: C2 1.212
C4: C2 1.515, C5 1.516, H17 1.093, H18 1.088
C5: C4 1.516, C6 1.515, C10 1.529, H19 1.094
C6: C5 1.515, O7 1.193, O8 1.358
O7: C6 1.193
O8: C6 1.358, C9 1.430
C9: O8 1.430, C10 1.529, H20 1.090, H21 1.089
C10: C5 1.529, C9 1.529, S11 1.825, H22 1.090
S11: C10 1.825, C12 1.797, O13 1.485
C12: S11 1.797, H23 1.088, H24 1.086, H25 1.087
O13: S11 1.485

Double bonds: C2=O3, C6=O7, S11=O13

SMILES: CC(=O)C[C@H]1C(=O)OC[C@H]1[S@](C)=O